**Enthalpies of isomers, calculated (gas phase, 298.15 K)**

C6H11N5OS (±2 kJ/mol)

isomer	relative enthalpy (kJ/mol)
CC(C)(C)NNC(=O)c1nnsn1	48
CCn1nnc(SCNC(C)=O)n1	0

C13H10F4O (±1.2 kJ/mol)

isomer	relative enthalpy (kJ/mol)
Fc1ccc(/C=C/C=C\C=C\OC(F)(F)F)cc1	8
Fc1ccc(/C=C/C=C\C=C/OC(F)(F)F)cc1	6
Fc1ccc(/C=C/C=C/C=C/OC(F)(F)F)cc1	2
Fc1ccc(/C=C/C=C/C=C\OC(F)(F)F)cc1	0

C7H16N2O3 (±2 kJ/mol)

isomer	relative enthalpy (kJ/mol)
COC[C@H](N)C(=O)NCCCO	12
CO[C@](O)(CNC(C)=O)N(C)C	0
CN(C)COC(=O)[C@H](O)N(C)C	67
CN(C)COC(=O)OCN(C)C	43
CC(=O)NCOCOCN(C)C	52
COCCNC(=O)[C@H](N)CCO	21